Distorted molecules: computed positions (Å) and forces (eV/Å, ±0.009); atoms in the order of the SMILES, hydrogens last

**C=CCCC(=O)CCF**

Energy above the relaxed shape: 4.115 eV

C1: at (2.105, 0.414, 2.747); force (-6.927, -1.871, -1.352)
C2: at (1.110, -0.303, 2.146); force (-1.834, 1.247, -1.814)
C3: at (1.250, -1.213, 0.839); force (5.492, 3.410, 1.938)
C4: at (0.956, -0.446, -0.415); force (-3.802, -1.552, -1.213)
C5: at (-0.603, -0.171, -0.567); force (1.385, -1.634, -1.634)
O6: at (-1.390, -0.778, 0.099); force (-0.867, -0.103, 1.096)
C7: at (-1.065, 0.622, -1.788); force (-3.001, 5.672, 13.270)
C8: at (-2.513, 0.777, -1.791); force (0.048, -3.276, 6.729)
F9: at (-2.905, 1.529, -2.668); force (-2.627, 6.330, -7.385)
H10: at (1.921, 0.984, 3.559); force (-1.058, 2.101, 2.239)
H11: at (3.024, 0.204, 2.652); force (6.722, -1.659, -1.353)
H12: at (-0.043, 0.023, 2.255); force (2.754, -0.847, 0.331)
H13: at (2.410, -1.493, 0.734); force (-2.219, 0.510, 0.468)
H14: at (0.792, -2.112, 0.983); force (-1.806, -2.142, -0.095)
H15: at (1.125, -1.140, -1.279); force (0.130, 0.775, 0.383)
H16: at (1.308, 0.517, -0.634); force (1.769, 1.020, 0.299)
H17: at (-0.590, 0.457, -2.521); force (5.865, -2.770, -10.363)
H18: at (-0.634, 1.701, -1.441); force (-0.806, -1.846, -0.957)
H19: at (-2.987, -0.126, -1.940); force (-0.794, -2.671, -0.064)
H20: at (-3.014, 1.155, -0.826); force (1.576, -0.695, -0.520)

Bond to hydrogen, length, relaxed length, force on H away from its neighbour:
C1–H10 1.009 1.081 3.182
C1–H11 0.947 1.083 7.023
C2–H12 1.203 1.083 -2.839
C3–H13 1.198 1.090 -2.309
C3–H14 1.019 1.090 2.688
C4–H15 1.121 1.094 -0.755
C4–H16 1.048 1.093 1.468
C7–H17 0.889 1.093 12.194
C7–H18 1.213 1.092 -2.203
C8–H19 1.031 1.087 2.715
C8–H20 1.151 1.087 -1.350

**C#CCC[C@H](CC)CC=O**

Energy above the relaxed shape: 0.464 eV

C1: at (3.357, -0.034, 0.839); force (2.422, -2.176, 0.233)
C2: at (2.513, 0.795, 0.725); force (0.407, -0.265, -0.105)
C3: at (1.478, 1.721, 0.589); force (-2.043, 2.115, -2.207)
C4: at (0.326, 1.259, -0.375); force (0.685, -1.053, -0.397)
C5: at (-0.288, -0.099, 0.000); force (0.081, -0.778, -0.894)
C6: at (-1.380, -0.606, -1.028); force (0.812, 2.775, 0.774)
C7: at (-0.796, -0.783, -2.415); force (-0.602, -0.797, 0.691)
C8: at (-0.838, -0.086, 1.389); force (-3.071, 0.533, 0.284)
C9: at (-1.308, -1.437, 1.857); force (-0.251, 0.014, -0.244)
O10: at (-2.422, -1.704, 2.244); force (0.167, 0.164, 0.000)
H11: at (4.174, -0.766, 0.921); force (-1.059, 0.905, -0.067)
H12: at (1.065, 1.945, 1.538); force (-0.453, 0.337, 1.025)
H13: at (1.815, 2.694, 0.147); force (0.077, -0.759, 0.545)
H14: at (-0.467, 1.994, -0.413); force (-0.080, 0.366, 0.124)
H15: at (0.741, 1.164, -1.405); force (-0.163, 0.218, 0.731)
H16: at (0.519, -0.856, 0.016); force (-0.078, 0.249, -0.263)
H17: at (-2.161, 0.209, -1.059); force (0.477, -0.910, 0.076)
H18: at (-1.831, -1.490, -0.620); force (-0.255, -0.545, -0.085)
H19: at (-1.575, -1.213, -3.021); force (-0.030, -0.081, -0.620)
H20: at (-0.423, 0.118, -2.847); force (-0.039, 0.687, -0.267)
H21: at (0.031, -1.465, -2.362); force (0.409, -0.506, -0.119)
H22: at (-1.750, 0.601, 1.481); force (1.206, -0.706, -0.158)
H23: at (-0.125, 0.227, 2.097); force (1.087, 0.517, 0.903)
H24: at (-0.550, -2.224, 1.799); force (0.295, -0.304, 0.045)

Bond to hydrogen, length, relaxed length, force on H away from its neighbour:
C1–H11 1.100 1.061 -1.394
C3–H12 1.059 1.092 1.167
C3–H13 1.121 1.091 -0.851
C4–H14 1.082 1.093 0.303
C4–H15 1.115 1.091 -0.755
C5–H16 1.107 1.096 -0.231
C6–H17 1.129 1.094 -0.989
C6–H18 1.073 1.093 0.524
C7–H19 1.077 1.089 0.403
C7–H20 1.067 1.089 0.675
C7–H21 1.073 1.090 0.631
C8–H22 1.146 1.091 -1.396
C8–H23 1.052 1.094 1.498
C9–H24 1.094 1.107 0.421